**Conformers (calculated, isolated molecules, atoms numbered as in the SMILES, hydrogens last, machine-learned potential, ±0.1 kcal/mol)**

Cc1ccc(C[C@@H](N)Br)cc1

conformer,shape,energy above the lowest (kcal/mol)
1,C4-C5-C6-C7 -93°; C5-C6-C7-N8 -53°; C6-C7-N8-H20 56°,0.00
2,C4-C5-C6-C7 -76°; C5-C6-C7-N8 171°; C6-C7-N8-H20 57°,1.07
3,C4-C5-C6-C7 86°; C5-C6-C7-N8 69°; C6-C7-N8-H20 -177°,1.29
4,C4-C5-C6-C7 -98°; C5-C6-C7-N8 65°; C6-C7-N8-H20 -54°,4.33
5,C4-C5-C6-C7 76°; C5-C6-C7-N8 63°; C6-C7-N8-H20 -68°,5.24

CC(=O)OCSC(=O)Cc1ccc(F)cc1

conformer,shape,energy above the lowest (kcal/mol)
1,C1-C2-O4-C5 179°; C2-O4-C5-S6 -74°; O4-C5-S6-C7 -94°; C5-S6-C7-O8 1°; S6-C7-C9-C10 97°,0.00
2,C1-C2-O4-C5 -178°; C2-O4-C5-S6 -74°; O4-C5-S6-C7 -91°; C5-S6-C7-O8 2°; S6-C7-C9-C10 101°,0.13
3,C1-C2-O4-C5 177°; C2-O4-C5-S6 -176°; O4-C5-S6-C7 81°; C5-S6-C7-O8 5°; S6-C7-C9-C10 92°,1.53
4,C1-C2-O4-C5 -176°; C2-O4-C5-S6 178°; O4-C5-S6-C7 -82°; C5-S6-C7-O8 1°; S6-C7-C9-C10 98°,1.64
5,C1-C2-O4-C5 -178°; C2-O4-C5-S6 179°; O4-C5-S6-C7 -84°; C5-S6-C7-O8 -1°; S6-C7-C9-C10 -180°,2.57

O/N=C(/Br)CCc1ccccc1

conformer,shape,energy above the lowest (kcal/mol)
1,H13-O1-N2-C3 179°; N2-C3-C5-C6 -107°; C3-C5-C6-C7 62°; C5-C6-C7-C8 84°,0.00
2,H13-O1-N2-C3 178°; N2-C3-C5-C6 92°; C3-C5-C6-C7 180°; C5-C6-C7-C8 89°,0.23
3,H13-O1-N2-C3 177°; N2-C3-C5-C6 77°; C3-C5-C6-C7 60°; C5-C6-C7-C8 81°,0.44

O/N=C(\Br)CCc1ccccc1

conformer,shape,energy above the lowest (kcal/mol)
1,H13-O1-N2-C3 179°; N2-C3-C5-C6 112°; C3-C5-C6-C7 -62°; C5-C6-C7-C8 94°,0.00
2,H13-O1-N2-C3 -179°; N2-C3-C5-C6 111°; C3-C5-C6-C7 -180°; C5-C6-C7-C8 85°,0.39
3,H13-O1-N2-C3 -1°; N2-C3-C5-C6 -114°; C3-C5-C6-C7 59°; C5-C6-C7-C8 76°,1.47
4,H13-O1-N2-C3 0°; N2-C3-C5-C6 -109°; C3-C5-C6-C7 179°; C5-C6-C7-C8 -87°,1.64
5,H13-O1-N2-C3 -179°; N2-C3-C5-C6 82°; C3-C5-C6-C7 59°; C5-C6-C7-C8 80°,1.67